Electron affinities of radicals, calculated (gas phase, 298.15 K, machine-learned potential, ±0.5 kcal/mol)

radical: anion, electron affinity (kcal/mol)
[O]C(=O)c1ncccc1C(F)(F)F: O=C([O-])c1ncccc1C(F)(F)F, 89.9
[C]#CCCC=NC: [C-]#CCCC=NC, 69.7
COC(=O)[C]1CCC(N)CC1: COC(=O)[C-]1CCC(N)CC1, 35.3
COC(=O)C1CCC([NH])CC1: COC(=O)C1CCC([NH-])CC1, 23.1